Computed conformers (isolated molecules, atoms numbered as in the SMILES, hydrogens last, from a machine-learned potential, ±0.1 kcal/mol):

**C[C@]1(B(O)O)CNC[C@@H]1CSCC(=O)c1nc[nH]n1**

conformer: shape | relative energy (kcal/mol)
1: C1-C2-B3-O4 -50°; C2-B3-O4-H23 2°; C2-B3-O5-H24 -6°; C8-C9-C10-S11 57°; C9-C10-S11-C12 57°; hydrogen bond O5-H···O14 1.95 Å | 0.00
2: C1-C2-B3-O4 -11°; C2-B3-O4-H23 8°; C2-B3-O5-H24 177°; C8-C9-C10-S11 -179°; C9-C10-S11-C12 -66° | 0.07
3: C1-C2-B3-O4 -180°; C2-B3-O4-H23 -162°; C2-B3-O5-H24 -179°; C8-C9-C10-S11 178°; C9-C10-S11-C12 -79°; hydrogen bond O4-H···N19 2.23 Å | 0.68
4: C1-C2-B3-O4 -2°; C2-B3-O4-H23 13°; C2-B3-O5-H24 -179°; C8-C9-C10-S11 175°; C9-C10-S11-C12 150° | 1.32
5: C1-C2-B3-O4 -47°; C2-B3-O4-H23 -179°; C2-B3-O5-H24 178°; C8-C9-C10-S11 65°; C9-C10-S11-C12 -179° | 4.21

**C[C@]1(B(O)O)CSC[C@@H](O)C1**

1: C1-C2-B3-O4 44°; C2-B3-O4-H15 177°; C2-B3-O5-H16 -8°; C8-C9-O10-H22 41°; C1 on C2 equatorial; B3 on C2 axial; O10 on C9 axial | 0.00
2: C1-C2-B3-O4 -120°; C2-B3-O4-H15 -24°; C2-B3-O5-H16 -178°; C8-C9-O10-H22 179°; C1 on C2 equatorial; B3 on C2 axial; O10 on C9 axial | 0.60
3: C1-C2-B3-O4 -127°; C2-B3-O4-H15 -20°; C2-B3-O5-H16 178°; C8-C9-O10-H22 -35°; C1 on C2 equatorial; B3 on C2 axial; O10 on C9 axial | 1.09
4: C1-C2-B3-O4 -171°; C2-B3-O4-H15 -178°; C2-B3-O5-H16 178°; C8-C9-O10-H22 68°; C1 on C2 axial; B3 on C2 equatorial; O10 on C9 equatorial | 6.88

**C[C@]1(B(O)O)SC[C@H](F)CN(B(O)O)[C@@]1(C[N+](=O)[O-])OCCN**

1: C1-C2-B3-O4 101°; C2-B3-O4-H27 23°; C2-B3-O5-H28 -10°; C10-N11-B12-O13 18°; N11-B12-O13-H34 -177°; hydrogen bond O4-H···O20 1.98 Å; hydrogen bond O14-H···O20 2.00 Å | 0.00
2: C1-C2-B3-O4 -117°; C2-B3-O4-H27 5°; C2-B3-O5-H28 -176°; C10-N11-B12-O13 20°; N11-B12-O13-H34 -177° | 3.83
3: C1-C2-B3-O4 -114°; C2-B3-O4-H27 174°; C2-B3-O5-H28 -174°; C10-N11-B12-O13 -171°; N11-B12-O13-H34 -174° | 6.78
4: C1-C2-B3-O4 168°; C2-B3-O4-H27 176°; C2-B3-O5-H28 7°; C10-N11-B12-O13 -26°; N11-B12-O13-H34 169° | 10.73
5: C1-C2-B3-O4 -138°; C2-B3-O4-H27 176°; C2-B3-O5-H28 172°; C10-N11-B12-O13 -155°; N11-B12-O13-H34 -177° | 11.05

**C[C@]1(B(O)O)SC[C@@H](F)CN(B(O)O)[C@]1(C[N+](=O)[O-])OCCN**

1: C1-C2-B3-O4 177°; C2-B3-O4-H27 -1°; C2-B3-O5-H28 -175°; C10-N11-B12-O13 157°; N11-B12-O13-H34 176°; hydrogen bond O4-H···O13 1.85 Å | 0.00
2: C1-C2-B3-O4 20°; C2-B3-O4-H27 -180°; C2-B3-O5-H28 178°; C10-N11-B12-O13 152°; N11-B12-O13-H34 -33°; hydrogen bond O13-H···O5 1.99 Å | 7.35
3: C1-C2-B3-O4 32°; C2-B3-O4-H27 -179°; C2-B3-O5-H28 177°; C10-N11-B12-O13 -22°; N11-B12-O13-H34 -14° | 8.65
4: C1-C2-B3-O4 35°; C2-B3-O4-H27 -180°; C2-B3-O5-H28 176°; C10-N11-B12-O13 166°; N11-B12-O13-H34 176° | 10.21

**C[C@]1(B(O)O)SC[C@@H](F)CN(B(O)O)[C@@]1(C[N+](=O)[O-])OCCN**

1: C1-C2-B3-O4 50°; C2-B3-O4-H27 -176°; C2-B3-O5-H28 2°; C10-N11-B12-O13 -157°; N11-B12-O13-H34 -178° | 0.00
2: C1-C2-B3-O4 -157°; C2-B3-O4-H27 -24°; C2-B3-O5-H28 -180°; C10-N11-B12-O13 13°; N11-B12-O13-H34 -179°; hydrogen bond O4-H···N23 1.95 Å; hydrogen bond O14-H···O20 2.05 Å | 2.30
3: C1-C2-B3-O4 -161°; C2-B3-O4-H27 178°; C2-B3-O5-H28 -178°; C10-N11-B12-O13 -13°; N11-B12-O13-H34 -6° | 7.02
4: C1-C2-B3-O4 61°; C2-B3-O4-H27 -175°; C2-B3-O5-H28 2°; C10-N11-B12-O13 -99°; N11-B12-O13-H34 6° | 7.21

**C[C@]1(B(O)OCSc2cccc3c2CCC3)CCNCC[C@H](N)C1**

1: C1-C2-B3-O4 94°; C2-B3-O4-H28 -175°; C2-B3-O5-C6 -168°; B3-O5-C6-S7 117°; O5-C6-S7-C8 -59° | 0.00
2: C1-C2-B3-O4 115°; C2-B3-O4-H28 -164°; C2-B3-O5-C6 -177°; B3-O5-C6-S7 -98°; O5-C6-S7-C8 70° | 0.95